## Cube of single atoms of Br and K, K6Br12, computed

Start (Å):
K 3.01 -0.02 0.00
K 6.08 -0.05 0.03
Br 6.25 2.56 0.01
K 6.19 5.58 0.03
Br 4.01 6.23 -0.10
Br 1.00 6.35 -0.02
K 0.01 4.39 -0.01
Br 0.09 -0.02 4.63
Br 4.34 -0.05 6.39
Br 6.28 0.94 6.29
Br 6.25 4.02 6.28
Br 5.60 6.32 6.22
Br 2.62 6.37 6.28
Br 0.02 5.92 6.30
Br 0.03 2.99 6.13
K 6.26 -0.05 3.03
K 6.32 6.37 3.14
Br -0.10 6.36 3.15

Relaxed: K6Br12
Energy released: 19.7 eV, ±2%

Relaxed positions (Å):
K 2.66 -0.81 3.00
K 5.46 0.46 0.28
Br 6.94 3.15 0.36
K 7.48 5.12 2.65
Br 5.66 7.28 1.48
Br 1.38 6.13 1.32
K 1.26 3.74 3.48
Br 4.90 -2.20 1.63
Br 2.56 -0.13 6.33
Br 3.55 1.70 5.24
Br 4.58 4.02 3.81
Br 4.91 6.00 5.79
Br 2.26 4.90 6.60
Br 0.21 3.83 6.86
Br 2.67 1.86 1.32
K 4.18 4.67 0.39
K 3.34 7.70 3.42
Br 0.28 6.79 3.82

Heated to 2200 K, 1.5 ps at each temperature: K6Br10 and Br2

* * *

## Cube of single atoms of S and Zn, Zn17S2

Start (Å):
Zn 0.04 0.06 0.02
Zn 2.33 0.03 0.07
Zn 4.60 0.02 0.03
Zn 4.94 2.03 -0.06
Zn 4.97 4.44 -0.01
Zn 3.04 5.01 0.08
Zn 0.84 4.99 -0.08
Zn -0.04 3.41 0.01
Zn -0.03 0.02 3.64
Zn 3.44 0.03 4.80
Zn 4.95 0.84 4.84
Zn 4.93 3.12 5.04
Zn 4.46 4.90 4.93
Zn 2.07 5.08 4.93
Zn -0.01 4.67 5.00
Zn 0.01 2.29 5.00
S 4.96 0.07 2.46
Zn 4.89 4.95 2.43
S -0.00 4.95 2.46

Relaxed: Zn17S2
Energy released: 452 kcal/mol, ±2%

Heated to 2200 K, 1.5 ps at each temperature: Zn9S2, Zn4 and 4 Zn

* * *

## Wheel of single atoms of Al and O, Al12O14

Start (Å):
O (5.27, -0.07, 0.01); O (3.84, 3.22, 0.01); Al (2.51, 4.53, -0.01); O (0.85, 4.99, -0.06); Al (-0.96, 4.97, 0.10); O (-2.69, 4.57, 0.05); Al (-3.83, 3.28, -0.10); O (-4.83, 1.81, -0.02); Al (-5.25, 0.04, 0.05); O (-4.75, -1.74, -0.12); Al (-3.83, -3.24, 0.02); O (-2.61, -4.47, -0.01); Al (-0.98, -5.03, -0.03); O (1.00, -5.00, -0.01); Al (2.55, -4.67, -0.03); O (3.90, -3.27, -0.01); Al (4.80, -1.67, 0.02); O (-3.40, 0.01, 0.05); Al (-1.71, -0.05, -0.02); O (-0.01, -0.03, 0.11); Al (1.83, 0.03, -0.15); O (3.45, -0.11, 0.09); Al (0.00, -3.54, -0.06); O (-0.02, -1.79, 0.02); Al (-0.06, 1.69, -0.11); O (0.00, 3.42, 0.01)

Relaxed: Al12O14
Energy released: 36.6 eV, ±2%